## Computed bond dissociation enthalpy by substituent (gas phase, 298.15 K, ±0.02 eV)

| substituent | molecule | product | bond dissociation enthalpy (eV) |
| --- | --- | --- | --- |
| aminomethyl | CCC(O)CCN | CC[C](O)CCN + [H] | 4.010 |
| tert-butyl | CCC(O)CC(C)(C)C | CC[C](O)CC(C)(C)C + [H] | 4.032 |
| amino | CCC(O)CN | CC[C](O)CN + [H] | 4.035 |
| mercapto | CCC(O)CS | CC[C](O)CS + [H] | 4.062 |
| formyl | CCC(O)CC=O | CC[C](O)CC=O + [H] | 4.083 |
| 4-methylphenyl | CCC(O)Cc1ccc(C)cc1 | CC[C](O)Cc1ccc(C)cc1 + [H] | 4.100 |
| phenyl | CCC(O)Cc1ccccc1 | CC[C](O)Cc1ccccc1 + [H] | 4.103 |
| benzyl | CCC(O)CCc1ccccc1 | CC[C](O)CCc1ccccc1 + [H] | 4.103 |